Molecules relaxed and distorted, calculated positions (Å). Atoms in the order of the SMILES, hydrogens last

## C#CC[C@H](N)Cc1ccc(Cl)cc1

0.312 eV higher:
atom x y z
C1 -3.653 -1.969 -2.362
C2 -3.122 -1.805 -1.271
C3 -2.417 -1.496 -0.037
C4 -1.179 -0.670 -0.281
N5 -0.220 -1.426 -1.107
C6 -0.484 -0.304 1.084
C7 0.733 0.533 0.876
C8 0.633 1.868 0.669
C9 1.763 2.672 0.498
C10 3.003 2.131 0.497
Cl11 4.354 3.135 0.209
C12 3.142 0.748 0.722
C13 2.035 -0.015 0.900
H14 -4.133 -2.220 -3.284
H15 -3.073 -0.952 0.630
H16 -2.116 -2.440 0.416
H17 -1.422 0.322 -0.743
H18 0.586 -0.865 -1.326
H19 -0.654 -1.619 -2.003
H20 -0.192 -1.266 1.578
H21 -1.200 0.169 1.731
H22 -0.346 2.345 0.660
H23 1.645 3.787 0.299
H24 4.158 0.349 0.740
H25 2.134 -1.106 1.097

Relaxed:
atom x y z
C1 -3.646 -1.995 -2.348
C2 -3.103 -1.778 -1.293
C3 -2.401 -1.486 -0.046
C4 -1.143 -0.650 -0.280
N5 -0.220 -1.414 -1.108
C6 -0.476 -0.326 1.056
C7 0.746 0.532 0.886
C8 0.622 1.904 0.664
C9 1.737 2.707 0.459
C10 2.998 2.125 0.478
Cl11 4.396 3.117 0.230
C12 3.154 0.764 0.698
C13 2.025 -0.022 0.899
H14 -4.140 -2.191 -3.266
H15 -3.071 -0.953 0.629
H16 -2.113 -2.421 0.438
H17 -1.450 0.295 -0.748
H18 0.598 -0.859 -1.324
H19 -0.663 -1.648 -1.988
H20 -0.208 -1.265 1.542
H21 -1.199 0.191 1.691
H22 -0.362 2.356 0.655
H23 1.636 3.768 0.292
H24 4.144 0.333 0.713
H25 2.141 -1.086 1.069

## C[Si](C)(C)C/C=C/c1ccc(F)cc1

10.210 eV higher:
atom x y z
C1 1.526 -1.887 1.263
Si2 -0.137 -2.207 1.103
C3 -1.332 -1.374 2.420
C4 -0.552 -4.109 1.171
C5 -0.834 -1.742 -0.830
C6 -0.829 -0.399 -0.520
C7 0.339 0.376 -1.263
C8 0.452 1.871 -1.359
C9 1.447 2.410 -2.073
C10 1.642 3.911 -2.212
C11 0.671 4.742 -1.471
F12 0.877 6.072 -1.559
C13 -0.259 4.076 -0.704
C14 -0.551 2.575 -0.707
H15 2.305 -2.496 0.531
H16 1.872 -2.210 2.431
H17 1.754 -0.802 1.417
H18 -2.537 -1.592 2.119
H19 -1.218 -0.367 2.621
H20 -1.193 -1.850 3.278
H21 -0.165 -4.628 0.374
H22 -1.776 -4.316 1.109
H23 -0.313 -4.651 2.328
H24 -1.671 -2.054 -0.735
H25 -0.198 -2.154 -1.332
H26 -1.510 0.144 -0.226
H27 1.033 -0.005 -1.623
H28 2.064 1.616 -2.663
H29 2.316 4.344 -2.873
H30 -0.872 4.796 -0.206
H31 -1.306 2.268 0.031

Relaxed:
atom x y z
C1 1.456 -1.982 1.423
Si2 -0.350 -2.347 1.128
C3 -1.401 -1.448 2.384
C4 -0.660 -4.187 1.235
C5 -0.805 -1.749 -0.605
C6 -0.754 -0.262 -0.707
C7 0.258 0.432 -1.245
C8 0.380 1.892 -1.311
C9 1.407 2.452 -2.076
C10 1.569 3.828 -2.183
C11 0.686 4.647 -1.509
F12 0.828 5.981 -1.602
C13 -0.341 4.138 -0.733
C14 -0.486 2.763 -0.637
H15 2.085 -2.532 0.721
H16 1.756 -2.268 2.432
H17 1.665 -0.920 1.297
H18 -2.464 -1.590 2.184
H19 -1.196 -0.377 2.373
H20 -1.200 -1.815 3.392
H21 -0.080 -4.728 0.486
H22 -1.713 -4.420 1.076
H23 -0.378 -4.574 2.215
H24 -1.805 -2.118 -0.850
H25 -0.108 -2.205 -1.315
H26 -1.588 0.275 -0.267
H27 1.077 -0.122 -1.696
H28 2.091 1.796 -2.599
H29 2.360 4.263 -2.776
H30 -1.007 4.814 -0.215
H31 -1.281 2.366 -0.021

## C=C[C@H](N/C=C/C1CC1)C(F)(F)F

1.563 eV higher:
atom x y z
C1 0.545 0.997 -2.358
C2 1.506 1.165 -1.508
C3 1.235 1.459 -0.034
N4 -0.157 1.682 0.375
C5 -1.046 0.640 0.501
C6 -0.759 -0.669 0.488
C7 -1.690 -1.849 0.778
C8 -1.156 -3.047 1.495
C9 -1.690 -3.098 -0.005
C10 2.048 2.624 0.458
F11 3.342 2.498 -0.032
F12 2.045 2.856 1.642
F13 1.533 3.773 -0.118
H14 0.790 0.762 -3.359
H15 -0.474 1.157 -2.188
H16 2.521 0.925 -1.742
H17 1.601 0.637 0.581
H18 -0.599 2.497 -0.057
H19 -2.102 0.836 0.738
H20 0.368 -1.064 0.081
H21 -2.601 -1.452 1.076
H22 -1.854 -3.524 2.167
H23 -0.110 -3.124 1.746
H24 -0.775 -3.202 -0.712
H25 -2.622 -3.567 -0.199

Relaxed:
atom x y z
C1 0.522 0.988 -2.381
C2 1.483 1.097 -1.469
C3 1.232 1.438 -0.018
N4 -0.132 1.663 0.366
C5 -1.002 0.585 0.537
C6 -0.695 -0.715 0.487
C7 -1.666 -1.782 0.794
C8 -1.192 -3.041 1.472
C9 -1.599 -3.079 0.028
C10 2.033 2.670 0.379
F11 3.311 2.557 0.001
F12 2.024 2.867 1.695
F13 1.540 3.777 -0.195
H14 0.758 0.736 -3.404
H15 -0.519 1.131 -2.125
H16 2.517 0.927 -1.742
H17 1.629 0.635 0.610
H18 -0.551 2.476 -0.055
H19 -2.011 0.892 0.782
H20 0.303 -1.038 0.210
H21 -2.655 -1.439 1.067
H22 -1.845 -3.503 2.197
H23 -0.139 -3.108 1.700
H24 -0.818 -3.168 -0.713
H25 -2.528 -3.566 -0.227

## C=CC(=O)C(=O)c1cccs1

Relaxed:
atom x y z
C1 1.167 3.582 -0.581
C2 1.445 2.278 -0.623
C3 0.357 1.287 -0.460
O4 -0.810 1.586 -0.323
C5 0.795 -0.186 -0.517
O6 1.873 -0.446 -1.025
C7 -0.085 -1.221 0.011
C8 -1.306 -1.132 0.647
C9 -1.807 -2.398 1.026
C10 -0.959 -3.416 0.672
S11 0.443 -2.857 -0.115
H12 1.943 4.326 -0.688
H13 0.149 3.916 -0.439
H14 2.446 1.900 -0.768
H15 -1.809 -0.195 0.813
H16 -2.746 -2.552 1.533
H17 -1.097 -4.471 0.838

0.366 eV higher:
atom x y z
C1 1.090 3.508 -0.570
C2 1.445 2.278 -0.623
C3 0.357 1.287 -0.460
O4 -0.810 1.586 -0.323
C5 0.795 -0.186 -0.517
O6 1.873 -0.446 -1.025
C7 -0.085 -1.221 0.011
C8 -1.306 -1.132 0.647
C9 -1.807 -2.398 1.026
C10 -0.959 -3.416 0.672
S11 0.443 -2.857 -0.115
H12 1.943 4.326 -0.688
H13 0.149 3.916 -0.439
H14 2.446 1.900 -0.768
H15 -1.809 -0.195 0.813
H16 -2.746 -2.552 1.533
H17 -1.097 -4.471 0.838